Reaction enthalpies from bond strengths, calculated (isolated molecules, 298.15 K, bond dissociation enthalpies in kJ/mol, ±2 kJ/mol)

C=CC1CCCCC1C(C)(C)C + [H][H] (hydrogen) → C=CC1CCCCC1C(C)C + C (methane): ΔH -59.5 kJ/mol
  broken: C-C in C=CC1CCCCC1C(C)(C)C 344.4, H-H in [H][H] (hydrogen) 435.4
  formed: C-H in C=CC1CCCCC1C(C)C 401.3, C-H in C (methane) 438.0